Computed bond lengths and angles (isolated molecules, atoms numbered as in the SMILES, hydrogens last)

**O=C(O)[C@H](O)C(=O)OCS**

{"bond": "O1=C2", "length_angstrom": 1.195}
{"bond": "C2-O3", "length_angstrom": 1.332}
{"bond": "C2-C4", "length_angstrom": 1.541}
{"bond": "C4-O5", "length_angstrom": 1.404}
{"bond": "C4-C6", "length_angstrom": 1.518}
{"bond": "C6=O7", "length_angstrom": 1.209}
{"bond": "C6-O8", "length_angstrom": 1.319}
{"bond": "O8-C9", "length_angstrom": 1.440}
{"bond": "C9-S10", "length_angstrom": 1.792}
{"bond": "O3-H11", "length_angstrom": 0.971}
{"bond": "C4-H12", "length_angstrom": 1.090}
{"bond": "O5-H13", "length_angstrom": 0.969}
{"bond": "C9-H14", "length_angstrom": 1.085}
{"bond": "C9-H15", "length_angstrom": 1.083}
{"bond": "S10-H16", "length_angstrom": 1.337}

{"angle": "O1-C2-O3", "value_degrees": 123.8}
{"angle": "O1-C2-C4", "value_degrees": 122.8}
{"angle": "O3-C2-C4", "value_degrees": 113.4}
{"angle": "C2-C4-O5", "value_degrees": 110.8}
{"angle": "C2-C4-C6", "value_degrees": 110.3}
{"angle": "O5-C4-C6", "value_degrees": 108.9}
{"angle": "C4-C6-O7", "value_degrees": 121.0}
{"angle": "C4-C6-O8", "value_degrees": 113.2}
{"angle": "O7-C6-O8", "value_degrees": 125.8}
{"angle": "C6-O8-C9", "value_degrees": 115.2}
{"angle": "O8-C9-S10", "value_degrees": 113.8}

**OCC[C@H](F)c1cccs1**

{"bond": "O1-C2", "length_angstrom": 1.423}
{"bond": "C2-C3", "length_angstrom": 1.512}
{"bond": "C3-C4", "length_angstrom": 1.515}
{"bond": "C4-F5", "length_angstrom": 1.403}
{"bond": "C4-C6", "length_angstrom": 1.489}
{"bond": "C6:C7", "length_angstrom": 1.367}
{"bond": "C7:C8", "length_angstrom": 1.421}
{"bond": "C8:C9", "length_angstrom": 1.365}
{"bond": "C9:S10", "length_angstrom": 1.711}
{"bond": "S10:C6", "length_angstrom": 1.721}
{"bond": "O1-H11", "length_angstrom": 0.958}
{"bond": "C2-H12", "length_angstrom": 1.093}
{"bond": "C2-H13", "length_angstrom": 1.092}
{"bond": "C3-H14", "length_angstrom": 1.092}
{"bond": "C3-H15", "length_angstrom": 1.091}
{"bond": "C4-H16", "length_angstrom": 1.089}
{"bond": "C7-H17", "length_angstrom": 1.080}
{"bond": "C8-H18", "length_angstrom": 1.079}
{"bond": "C9-H19", "length_angstrom": 1.077}

{"angle": "O1-C2-C3", "value_degrees": 107.4}
{"angle": "C2-C3-C4", "value_degrees": 112.2}
{"angle": "C3-C4-F5", "value_degrees": 107.7}
{"angle": "C3-C4-C6", "value_degrees": 114.1}
{"angle": "F5-C4-C6", "value_degrees": 109.3}
{"angle": "C4-C6-C7", "value_degrees": 126.9}
{"angle": "C4-C6-S10", "value_degrees": 122.1}
{"angle": "C7-C6-S10", "value_degrees": 111.0}
{"angle": "C6-C7-C8", "value_degrees": 113.0}
{"angle": "C7-C8-C9", "value_degrees": 112.1}
{"angle": "C8-C9-S10", "value_degrees": 111.9}
{"angle": "C9-S10-C6", "value_degrees": 92.0}

**C#C/C=C\N(C)CCc1ccccc1**

{"bond": "C1#C2", "length_angstrom": 1.211}
{"bond": "C2-C3", "length_angstrom": 1.418}
{"bond": "C3=C4", "length_angstrom": 1.360}
{"bond": "C4-N5", "length_angstrom": 1.356}
{"bond": "N5-C6", "length_angstrom": 1.449}
{"bond": "N5-C7", "length_angstrom": 1.450}
{"bond": "C7-C8", "length_angstrom": 1.535}
{"bond": "C8-C9", "length_angstrom": 1.501}
{"bond": "C9:C10", "length_angstrom": 1.395}
{"bond": "C10:C11", "length_angstrom": 1.391}
{"bond": "C11:C12", "length_angstrom": 1.391}
{"bond": "C12:C13", "length_angstrom": 1.391}
{"bond": "C13:C14", "length_angstrom": 1.390}
{"bond": "C14:C9", "length_angstrom": 1.395}
{"bond": "C1-H15", "length_angstrom": 1.061}
{"bond": "C3-H16", "length_angstrom": 1.080}
{"bond": "C4-H17", "length_angstrom": 1.082}
{"bond": "C6-H18", "length_angstrom": 1.087}
{"bond": "C6-H19", "length_angstrom": 1.091}
{"bond": "C6-H20", "length_angstrom": 1.092}
{"bond": "C7-H21", "length_angstrom": 1.091}
{"bond": "C7-H22", "length_angstrom": 1.089}
{"bond": "C8-H23", "length_angstrom": 1.089}
{"bond": "C8-H24", "length_angstrom": 1.092}
{"bond": "C10-H25", "length_angstrom": 1.083}
{"bond": "C11-H26", "length_angstrom": 1.081}
{"bond": "C12-H27", "length_angstrom": 1.081}
{"bond": "C13-H28", "length_angstrom": 1.081}
{"bond": "C14-H29", "length_angstrom": 1.083}

{"angle": "C1-C2-C3", "value_degrees": 176.3}
{"angle": "C2-C3-C4", "value_degrees": 128.9}
{"angle": "C3-C4-N5", "value_degrees": 131.3}
{"angle": "C4-N5-C6", "value_degrees": 119.9}
{"angle": "C4-N5-C7", "value_degrees": 122.6}
{"angle": "C6-N5-C7", "value_degrees": 117.0}
{"angle": "N5-C7-C8", "value_degrees": 113.4}
{"angle": "C7-C8-C9", "value_degrees": 112.3}
{"angle": "C8-C9-C10", "value_degrees": 120.3}
{"angle": "C8-C9-C14", "value_degrees": 121.0}
{"angle": "C10-C9-C14", "value_degrees": 118.6}
{"angle": "C9-C10-C11", "value_degrees": 120.8}
{"angle": "C10-C11-C12", "value_degrees": 120.1}
{"angle": "C11-C12-C13", "value_degrees": 119.6}

**CC[C@](O)(C/C=C/[C@@]12N[C@@H]1O[C@@H](NO)O2)[C@H]1C[C@@H](CO)[C@@H]1O**

{"bond": "C1-C2", "length_angstrom": 1.521}
{"bond": "C2-C3", "length_angstrom": 1.535}
{"bond": "C3-O4", "length_angstrom": 1.430}
{"bond": "C3-C5", "length_angstrom": 1.544}
{"bond": "C5-C6", "length_angstrom": 1.492}
{"bond": "C6=C7", "length_angstrom": 1.333}
{"bond": "C7-C8", "length_angstrom": 1.465}
{"bond": "C8-N9", "length_angstrom": 1.485}
{"bond": "N9-C10", "length_angstrom": 1.466}
{"bond": "C10-O11", "length_angstrom": 1.390}
{"bond": "O11-C12", "length_angstrom": 1.411}
{"bond": "C12-N13", "length_angstrom": 1.430}
{"bond": "N13-O14", "length_angstrom": 1.435}
{"bond": "C12-O15", "length_angstrom": 1.429}
{"bond": "C3-C16", "length_angstrom": 1.524}
{"bond": "C16-C17", "length_angstrom": 1.550}
{"bond": "C17-C18", "length_angstrom": 1.550}
{"bond": "C18-C19", "length_angstrom": 1.504}
{"bond": "C19-O20", "length_angstrom": 1.424}
{"bond": "C18-C21", "length_angstrom": 1.538}
{"bond": "C21-O22", "length_angstrom": 1.414}
{"bond": "C10-C8", "length_angstrom": 1.461}
{"bond": "C21-C16", "length_angstrom": 1.533}
{"bond": "O15-C8", "length_angstrom": 1.395}
{"bond": "C1-H23", "length_angstrom": 1.089}
{"bond": "C1-H24", "length_angstrom": 1.088}
{"bond": "C1-H25", "length_angstrom": 1.089}
{"bond": "C2-H26", "length_angstrom": 1.094}
{"bond": "C2-H27", "length_angstrom": 1.092}
{"bond": "O4-H28", "length_angstrom": 0.962}
{"bond": "C5-H29", "length_angstrom": 1.091}
{"bond": "C5-H30", "length_angstrom": 1.092}
{"bond": "C6-H31", "length_angstrom": 1.083}
{"bond": "C7-H32", "length_angstrom": 1.084}
{"bond": "N9-H33", "length_angstrom": 1.014}
{"bond": "C10-H34", "length_angstrom": 1.077}
{"bond": "C12-H35", "length_angstrom": 1.087}
{"bond": "N13-H36", "length_angstrom": 1.017}
{"bond": "O14-H37", "length_angstrom": 0.960}
{"bond": "C16-H38", "length_angstrom": 1.092}
{"bond": "C17-H39", "length_angstrom": 1.089}
{"bond": "C17-H40", "length_angstrom": 1.087}
{"bond": "C18-H41", "length_angstrom": 1.090}
{"bond": "C19-H42", "length_angstrom": 1.095}
{"bond": "C19-H43", "length_angstrom": 1.094}
{"bond": "O20-H44", "length_angstrom": 0.964}
{"bond": "C21-H45", "length_angstrom": 1.090}
{"bond": "O22-H46", "length_angstrom": 0.961}

{"angle": "C1-C2-C3", "value_degrees": 115.0}
{"angle": "C2-C3-O4", "value_degrees": 108.9}
{"angle": "C2-C3-C5", "value_degrees": 106.9}
{"angle": "C2-C3-C16", "value_degrees": 110.7}
{"angle": "O4-C3-C5", "value_degrees": 106.6}
{"angle": "O4-C3-C16", "value_degrees": 108.9}
{"angle": "C5-C3-C16", "value_degrees": 114.6}
{"angle": "C3-C5-C6", "value_degrees": 115.1}
{"angle": "C5-C6-C7", "value_degrees": 124.2}
{"angle": "C6-C7-C8", "value_degrees": 122.6}
{"angle": "C7-C8-N9", "value_degrees": 123.2}
{"angle": "C7-C8-C10", "value_degrees": 127.5}
{"angle": "C7-C8-O15", "value_degrees": 115.9}
{"angle": "N9-C8-C10", "value_degrees": 59.7}

**CCN1C[C@H](N)CC1=O**

{"bond": "C1-C2", "length_angstrom": 1.521}
{"bond": "C2-N3", "length_angstrom": 1.446}
{"bond": "N3-C4", "length_angstrom": 1.452}
{"bond": "C4-C5", "length_angstrom": 1.532}
{"bond": "C5-N6", "length_angstrom": 1.460}
{"bond": "C5-C7", "length_angstrom": 1.533}
{"bond": "C7-C8", "length_angstrom": 1.519}
{"bond": "C8=O9", "length_angstrom": 1.216}
{"bond": "C8-N3", "length_angstrom": 1.363}
{"bond": "C1-H10", "length_angstrom": 1.089}
{"bond": "C1-H11", "length_angstrom": 1.089}
{"bond": "C1-H12", "length_angstrom": 1.090}
{"bond": "C2-H13", "length_angstrom": 1.091}
{"bond": "C2-H14", "length_angstrom": 1.088}
{"bond": "C4-H15", "length_angstrom": 1.094}
{"bond": "C4-H16", "length_angstrom": 1.089}
{"bond": "C5-H17", "length_angstrom": 1.088}
{"bond": "N6-H18", "length_angstrom": 1.012}
{"bond": "N6-H19", "length_angstrom": 1.014}
{"bond": "C7-H20", "length_angstrom": 1.092}
{"bond": "C7-H21", "length_angstrom": 1.087}

{"angle": "C1-C2-N3", "value_degrees": 112.5}
{"angle": "C2-N3-C4", "value_degrees": 123.1}
{"angle": "C2-N3-C8", "value_degrees": 121.9}
{"angle": "C4-N3-C8", "value_degrees": 113.0}
{"angle": "N3-C4-C5", "value_degrees": 102.7}
{"angle": "C4-C5-N6", "value_degrees": 108.8}
{"angle": "C4-C5-C7", "value_degrees": 102.1}
{"angle": "N6-C5-C7", "value_degrees": 114.6}
{"angle": "C5-C7-C8", "value_degrees": 104.0}
{"angle": "C7-C8-O9", "value_degrees": 127.3}
{"angle": "C7-C8-N3", "value_degrees": 107.1}
{"angle": "O9-C8-N3", "value_degrees": 125.6}

**CS(=O)(=O)[C@H](N)Cc1ccc(Cl)cc1**

{"bond": "C1-S2", "length_angstrom": 1.763}
{"bond": "S2=O3", "length_angstrom": 1.435}
{"bond": "S2=O4", "length_angstrom": 1.437}
{"bond": "S2-C5", "length_angstrom": 1.796}
{"bond": "C5-N6", "length_angstrom": 1.447}
{"bond": "C5-C7", "length_angstrom": 1.536}
{"bond": "C7-C8", "length_angstrom": 1.503}
{"bond": "C8:C9", "length_angstrom": 1.393}
{"bond": "C9:C10", "length_angstrom": 1.392}
{"bond": "C10:C11", "length_angstrom": 1.387}
{"bond": "C11-Cl12", "length_angstrom": 1.731}
{"bond": "C11:C13", "length_angstrom": 1.389}
{"bond": "C13:C14", "length_angstrom": 1.388}
{"bond": "C14:C8", "length_angstrom": 1.396}
{"bond": "C1-H15", "length_angstrom": 1.088}
{"bond": "C1-H16", "length_angstrom": 1.086}
{"bond": "C1-H17", "length_angstrom": 1.084}
{"bond": "C5-H18", "length_angstrom": 1.092}
{"bond": "N6-H19", "length_angstrom": 1.012}
{"bond": "N6-H20", "length_angstrom": 1.014}
{"bond": "C7-H21", "length_angstrom": 1.091}
{"bond": "C7-H22", "length_angstrom": 1.090}
{"bond": "C9-H23", "length_angstrom": 1.082}
{"bond": "C10-H24", "length_angstrom": 1.080}
{"bond": "C13-H25", "length_angstrom": 1.080}
{"bond": "C14-H26", "length_angstrom": 1.083}

{"angle": "C1-S2-O3", "value_degrees": 108.6}
{"angle": "C1-S2-O4", "value_degrees": 108.4}
{"angle": "C1-S2-C5", "value_degrees": 104.2}
{"angle": "O3-S2-O4", "value_degrees": 120.0}
{"angle": "O3-S2-C5", "value_degrees": 107.8}
{"angle": "O4-S2-C5", "value_degrees": 106.9}
{"angle": "S2-C5-N6", "value_degrees": 107.3}
{"angle": "S2-C5-C7", "value_degrees": 107.7}
{"angle": "N6-C5-C7", "value_degrees": 116.7}
{"angle": "C5-C7-C8", "value_degrees": 110.3}
{"angle": "C7-C8-C9", "value_degrees": 121.3}
{"angle": "C7-C8-C14", "value_degrees": 120.2}
{"angle": "C9-C8-C14", "value_degrees": 118.5}
{"angle": "C8-C9-C10", "value_degrees": 121.1}